Computed conformers (gas phase, atoms numbered as in the SMILES, hydrogens last, ±0.1 kcal/mol)

**COc1ccc(-c2ccc(C3CCC3)o2)cc1**

| conformer | shape | relative energy (kcal/mol) |
| --- | --- | --- |
| 1 | C1-O2-C3-C4 180°; C5-C6-C7-C8 0°; C9-C10-C11-C12 -127° | 0.00 |
| 2 | C1-O2-C3-C4 0°; C5-C6-C7-C8 0°; C9-C10-C11-C12 -128° | 0.14 |
| 3 | C1-O2-C3-C4 179°; C5-C6-C7-C8 -4°; C9-C10-C11-C12 -134° | 1.27 |
| 4 | C1-O2-C3-C4 180°; C5-C6-C7-C8 1°; C9-C10-C11-C12 -16° | 1.31 |
| 5 | C1-O2-C3-C4 1°; C5-C6-C7-C8 -1°; C9-C10-C11-C12 6° | 1.41 |

**C#C[C@@H]1C[C@@H](Cl)C[C@@H](CN)C1**

| conformer | shape | relative energy (kcal/mol) |
| --- | --- | --- |
| 1 | C7-C8-C9-N10 61°; C8-C9-N10-H22 165°; C2 on C3 axial; Cl6 on C5 equatorial; C9 on C8 equatorial | 0.00 |
| 2 | C7-C8-C9-N10 -62°; C8-C9-N10-H22 -56°; C2 on C3 axial; Cl6 on C5 equatorial; C9 on C8 equatorial | 0.03 |
| 3 | C7-C8-C9-N10 63°; C8-C9-N10-H22 78°; C2 on C3 axial; Cl6 on C5 equatorial; C9 on C8 equatorial | 0.29 |
| 4 | C7-C8-C9-N10 63°; C8-C9-N10-H22 -60°; C2 on C3 axial; Cl6 on C5 equatorial; C9 on C8 equatorial | 0.56 |
| 5 | C7-C8-C9-N10 -50°; C8-C9-N10-H22 83°; C2 on C3 equatorial; Cl6 on C5 axial; C9 on C8 axial | 2.05 |

**C#C[C@@H]1C[C@@H](Cl)C[C@H](CN)C1**

| conformer | shape | relative energy (kcal/mol) |
| --- | --- | --- |
| 1 | C7-C8-C9-N10 60°; C8-C9-N10-H22 -176°; C2 on C3 equatorial; Cl6 on C5 axial; C9 on C8 equatorial | 0.00 |
| 2 | C7-C8-C9-N10 -62°; C8-C9-N10-H22 -77°; C2 on C3 equatorial; Cl6 on C5 axial; C9 on C8 equatorial | 0.11 |
| 3 | C7-C8-C9-N10 -60°; C8-C9-N10-H22 -162°; C2 on C3 equatorial; Cl6 on C5 axial; C9 on C8 equatorial | 0.58 |
| 4 | C7-C8-C9-N10 -63°; C8-C9-N10-H22 -60°; C2 on C3 equatorial; Cl6 on C5 axial; C9 on C8 equatorial | 0.89 |
| 5 | C7-C8-C9-N10 171°; C8-C9-N10-H22 172° | 6.34 |

**N[C@@]1(NCc2cc(F)cc(C=O)c2)Cc2nn[nH]c2[C@H](B(O)O)C1**

| conformer | shape | relative energy (kcal/mol) |
| --- | --- | --- |
| 1 | H25-N1-C2-N3 52°; N1-C2-N3-C4 45°; C2-N3-C4-C5 -88°; N3-C4-C5-C6 150°; C9-C10-C11-O12 -177°; hydrogen bond O23-H···N3 1.93 Å | 0.00 |
| 2 | H25-N1-C2-N3 -53°; N1-C2-N3-C4 -66°; C2-N3-C4-C5 172°; N3-C4-C5-C6 -45°; C9-C10-C11-O12 180° | 3.09 |
| 3 | H25-N1-C2-N3 79°; N1-C2-N3-C4 59°; C2-N3-C4-C5 -169°; N3-C4-C5-C6 -54°; C9-C10-C11-O12 0° | 4.35 |
| 4 | H25-N1-C2-N3 -176°; N1-C2-N3-C4 -50°; C2-N3-C4-C5 -68°; N3-C4-C5-C6 118°; C9-C10-C11-O12 -179° | 5.01 |
| 5 | H25-N1-C2-N3 51°; N1-C2-N3-C4 60°; C2-N3-C4-C5 -178°; N3-C4-C5-C6 134°; C9-C10-C11-O12 -179° | 7.01 |

**C[C@@]1(/C=N/O)CCOC1**

| conformer | shape | relative energy (kcal/mol) |
| --- | --- | --- |
| 1 | C1-C2-C3-N4 119°; C3-N4-O5-H14 -179° | 0.00 |
| 2 | C1-C2-C3-N4 2°; C3-N4-O5-H14 180° | 0.21 |
| 3 | C1-C2-C3-N4 7°; C3-N4-O5-H14 180° | 0.27 |
| 4 | C1-C2-C3-N4 121°; C3-N4-O5-H14 179° | 0.46 |
| 5 | C1-C2-C3-N4 -116°; C3-N4-O5-H14 180° | 0.56 |

**C[C@@]1(/C=N\O)CCOC1**

| conformer | shape | relative energy (kcal/mol) |
| --- | --- | --- |
| 1 | C1-C2-C3-N4 63°; C3-N4-O5-H14 180° | 0.00 |
| 2 | C1-C2-C3-N4 -73°; C3-N4-O5-H14 -179° | 0.10 |
| 3 | C1-C2-C3-N4 -63°; C3-N4-O5-H14 -180° | 0.79 |